Computed bonds broken and formed (gas phase, 298.15 K, bond dissociation enthalpies in kJ/mol, from a machine-learned potential, ±1.9 kJ/mol)

ClCn1ccnn1 + methane (C) -> CCn1ccnn1 + hydrogen chloride (Cl): ΔH -31.4 kJ/mol
  broken: C-Cl in ClCn1ccnn1 319.4, C-H in methane (C) 438.0
  formed: C-C in CCn1ccnn1 357.7, Cl-H in hydrogen chloride (Cl) 431.1

FCn1ccnn1 + methane (C) -> CC(F)n1ccnn1 + hydrogen ([H][H]): ΔH 28.8 kJ/mol
  broken: C-H in FCn1ccnn1 414.2, C-H in methane (C) 438.0
  formed: C-C in CC(F)n1ccnn1 388.0, H-H in hydrogen ([H][H]) 435.4